Proton affinities, calculated (isolated molecules, 298.15 K, ±2 kJ/mol)

NCC1COC(Br)C1

ion formed: atom; proton affinity (kJ/mol)
[NH3+]CC1COC(Br)C1: N; 923

NCC1COC(C(F)(F)F)C1

[NH3+]CC1COC(C(F)(F)F)C1: N; 923

NCC1COC(C(N)=O)C1

NC(=O)C1CC(C[NH3+])CO1: N; 989

NCC1COC(C2CC2)C1

[NH3+]CC1COC(C2CC2)C1: N; 951

NCC1COC(C=O)C1

[NH3+]CC1COC(C=O)C1: N; 960
NCC1COC(C=[OH+])C1: O; 840

NCC1COC(CN)C1

NCC1CC(C[NH3+])CO1: N; 1003
NCC1COC(C[NH3+])C1: N; 996

NCC1COC(N)C1

NC1CC(C[NH3+])CO1: N; 978
NCC1COC([NH3+])C1: N; 976
NCC1C[OH+]C(N)C1: O; 922

NCC1COC(O)C1

[NH3+]CC1COC(O)C1: N; 959

NCC1COC(OS(=O)(=O)O)C1

[NH3+]CC1COC(OS(=O)(=O)O)C1: N; 929

NCC1COC(S)C1

[NH3+]CC1COC(S)C1: N; 929

NCC1COC(c2ccccc2)C1

[NH3+]CC1COC(c2ccccc2)C1: N; 961

O=C(O)C1CC(Cl)CO1

OC(=[OH+])C1CC(Cl)CO1: O; 836
O=C(O)C1CC(Cl)C[OH+]1: O; 821
O=C([OH2+])C1CC(Cl)CO1: O; 750